**Reaction enthalpies from bond strengths, computed (isolated molecules, 298.15 K, bond dissociation enthalpies in kJ/mol, from a machine-learned potential, ±2 kJ/mol)**

COC(CS)N=O + CCl → CN=O + COC(Cl)CS
Broken: N-C in COC(CS)N=O 148.1, C-Cl in CCl 349.7
Formed: N-C in CN=O 165.8, C-Cl in COC(Cl)CS 348.6
ΔH = 497.8 - 514.4 = -16.6 kJ/mol

N#CC1CC(=O)OC1=O + OO → O + N#CC1C(=O)OC(=O)C1O
Broken: H-C in N#CC1CC(=O)OC1=O 405.5, O-O in OO 209.5
Formed: H-O in O 496.4, C-O in N#CC1C(=O)OC(=O)C1O 374.6
ΔH = 615.0 - 871.0 = -256.0 kJ/mol